Tautomeric equilibria (calculated, isolated molecules, 298.15 K, ±0.014 eV)

tautomer A: tautomer B, ΔH (A to B) (eV), ΔG (A to B) (eV)
O=[N+]([O-])CC#CCCc1ccccc1: [O-][N+](O)=CC#CCCc1ccccc1, 0.307, 0.304
O=[N+]([O-])CC#CC[N+](=O)[O-]: [O-][N+](O)=CC#CC=[N+]([O-])O, 0.575, 0.583
O=[N+]([O-])CC#CC[N+](=O)[O-]: O=[N+]([O-])CC#CC=[N+]([O-])O, 0.333, 0.317
CC(=O)CC(=N)N: CC(=O)C=C(N)N, -0.202, -0.199
CC(=O)CC(=N)N: CC(O)=CC(=N)N, -0.084, -0.045
CC(=O)CC(=N)N: C=C(O)C=C(N)N, 0.673, 0.699
CC(=O)CC(=N)N: C=C(O)CC(=N)N, 0.428, 0.456